# Computed conformers (isolated molecules, atoms numbered as in the SMILES, hydrogens last, from a machine-learned potential, ±0.1 kcal/mol)

## NC[C@@]1(N)O[C@H](Br)Cc2[nH]cnc21

| conformer | shape | relative energy (kcal/mol) |
| --- | --- | --- |
| 1 | H14-N1-C2-C3 -56°; N1-C2-C3-N4 60°; C2-C3-N4-H18 62° | 0.00 |
| 2 | H14-N1-C2-C3 166°; N1-C2-C3-N4 -55°; C2-C3-N4-H18 49° | 0.16 |
| 3 | H14-N1-C2-C3 163°; N1-C2-C3-N4 173°; C2-C3-N4-H18 60° | 1.81 |
| 4 | H14-N1-C2-C3 -63°; N1-C2-C3-N4 -59°; C2-C3-N4-H18 177° | 2.32 |
| 5 | H14-N1-C2-C3 -73°; N1-C2-C3-N4 58°; C2-C3-N4-H18 180° | 2.87 |

## NCC1(/N=C(/F)[C@@]2(NO)C[C@H](F)CS2)CCC1

| conformer | shape | relative energy (kcal/mol) |
| --- | --- | --- |
| 1 | H18-N1-C2-C3 161°; N1-C2-C3-N4 57°; C2-C3-N4-C5 -114°; N4-C5-C7-N8 30°; C5-C7-N8-O9 75°; hydrogen bond O9-H···N1 1.84 Å | 0.00 |
| 2 | H18-N1-C2-C3 -63°; N1-C2-C3-N4 54°; C2-C3-N4-C5 61°; N4-C5-C7-N8 30°; C5-C7-N8-O9 79° | 5.08 |
| 3 | H18-N1-C2-C3 -80°; N1-C2-C3-N4 172°; C2-C3-N4-C5 59°; N4-C5-C7-N8 28°; C5-C7-N8-O9 77° | 5.42 |
| 4 | H18-N1-C2-C3 178°; N1-C2-C3-N4 56°; C2-C3-N4-C5 64°; N4-C5-C7-N8 36°; C5-C7-N8-O9 59° | 7.58 |

## NCC1(/N=C(\F)[C@@]2(NO)C[C@H](F)CS2)CCC1

| conformer | shape | relative energy (kcal/mol) |
| --- | --- | --- |
| 1 | H18-N1-C2-C3 -57°; N1-C2-C3-N4 54°; C2-C3-N4-C5 81°; N4-C5-C7-N8 28°; C5-C7-N8-O9 59° | 0.00 |
| 2 | H18-N1-C2-C3 166°; N1-C2-C3-N4 176°; C2-C3-N4-C5 82°; N4-C5-C7-N8 14°; C5-C7-N8-O9 -68°; hydrogen bond O9-H···N4 2.12 Å | 0.39 |
| 3 | H18-N1-C2-C3 60°; N1-C2-C3-N4 176°; C2-C3-N4-C5 80°; N4-C5-C7-N8 -139°; C5-C7-N8-O9 67° | 0.65 |
| 4 | H18-N1-C2-C3 179°; N1-C2-C3-N4 60°; C2-C3-N4-C5 83°; N4-C5-C7-N8 -132°; C5-C7-N8-O9 50° | 0.77 |
| 5 | H18-N1-C2-C3 180°; N1-C2-C3-N4 -56°; C2-C3-N4-C5 -78°; N4-C5-C7-N8 -144°; C5-C7-N8-O9 67° | 1.65 |

## NC[C@@]1(/N=C(/OB(O)O)c2nncs2)CC[C@H](F)CCO1

| conformer | shape | relative energy (kcal/mol) |
| --- | --- | --- |
| 1 | H22-N1-C2-C3 -170°; N1-C2-C3-N4 -53°; C2-C3-N4-C5 -88°; N4-C5-O6-B7 -1°; C5-O6-B7-O8 178°; hydrogen bond O9-H···N4 1.86 Å | 0.00 |
| 2 | H22-N1-C2-C3 -70°; N1-C2-C3-N4 -178°; C2-C3-N4-C5 -88°; N4-C5-O6-B7 0°; C5-O6-B7-O8 -1°; hydrogen bond O8-H···N4 1.85 Å | 0.21 |
| 3 | H22-N1-C2-C3 175°; N1-C2-C3-N4 42°; C2-C3-N4-C5 39°; N4-C5-O6-B7 8°; C5-O6-B7-O8 178°; hydrogen bond O9-H···N4 1.86 Å | 0.67 |
| 4 | H22-N1-C2-C3 60°; N1-C2-C3-N4 -51°; C2-C3-N4-C5 -88°; N4-C5-O6-B7 -1°; C5-O6-B7-O8 179°; hydrogen bond O9-H···N4 1.85 Å | 0.88 |
| 5 | H22-N1-C2-C3 -88°; N1-C2-C3-N4 -65°; C2-C3-N4-C5 86°; N4-C5-O6-B7 1°; C5-O6-B7-O8 179°; hydrogen bond O9-H···N4 1.85 Å | 6.06 |

## NC[C@@]1(/N=C(\OB(O)O)c2nncs2)CC[C@@H](F)CCO1

| conformer | shape | relative energy (kcal/mol) |
| --- | --- | --- |
| 1 | H22-N1-C2-C3 178°; N1-C2-C3-N4 53°; C2-C3-N4-C5 63°; N4-C5-O6-B7 142°; C5-O6-B7-O8 -163°; hydrogen bond O9-H···N11 1.78 Å | 0.00 |
| 2 | H22-N1-C2-C3 60°; N1-C2-C3-N4 52°; C2-C3-N4-C5 65°; N4-C5-O6-B7 126°; C5-O6-B7-O8 -30° | 0.88 |
| 3 | H22-N1-C2-C3 177°; N1-C2-C3-N4 55°; C2-C3-N4-C5 64°; N4-C5-O6-B7 131°; C5-O6-B7-O8 155° | 1.88 |
| 4 | H22-N1-C2-C3 67°; N1-C2-C3-N4 73°; C2-C3-N4-C5 -79°; N4-C5-O6-B7 107°; C5-O6-B7-O8 -172° | 3.00 |
| 5 | H22-N1-C2-C3 -100°; N1-C2-C3-N4 -56°; C2-C3-N4-C5 -62°; N4-C5-O6-B7 -136°; C5-O6-B7-O8 -153° | 8.24 |

## NC[C@@]1(/N=C(\OB(O)O)c2nncs2)CC[C@H](F)CCO1

| conformer | shape | relative energy (kcal/mol) |
| --- | --- | --- |
| 1 | H22-N1-C2-C3 165°; N1-C2-C3-N4 47°; C2-C3-N4-C5 -115°; N4-C5-O6-B7 48°; C5-O6-B7-O8 34°; hydrogen bond O8-H···N1 1.83 Å | 0.00 |
| 2 | H22-N1-C2-C3 -71°; N1-C2-C3-N4 52°; C2-C3-N4-C5 57°; N4-C5-O6-B7 -150°; C5-O6-B7-O8 159°; hydrogen bond O9-H···N11 1.76 Å | 1.97 |
| 3 | H22-N1-C2-C3 166°; N1-C2-C3-N4 176°; C2-C3-N4-C5 -139°; N4-C5-O6-B7 -129°; C5-O6-B7-O8 -159° | 3.57 |
| 4 | H22-N1-C2-C3 67°; N1-C2-C3-N4 -62°; C2-C3-N4-C5 -73°; N4-C5-O6-B7 -114°; C5-O6-B7-O8 8° | 6.80 |
| 5 | H22-N1-C2-C3 56°; N1-C2-C3-N4 71°; C2-C3-N4-C5 -79°; N4-C5-O6-B7 108°; C5-O6-B7-O8 -171° | 8.67 |